Computed electron affinities of radicals (isolated molecules, 298.15 K, from a machine-learned potential, ±0.5 kcal/mol)

| radical | anion | electron affinity (kcal/mol) |
| --- | --- | --- |
| [NH]c1ccc2ccc(O)cc2n1 | [NH-]c1ccc2ccc(O)cc2n1 | 55.0 |
| Nc1ccc2ccc([O])cc2n1 | Nc1ccc2ccc([O-])cc2n1 | 58.2 |